## Computed reaction enthalpies from bond strengths (gas phase, 298.15 K, bond dissociation enthalpies in kcal/mol, machine-learned potential, ±0.5 kcal/mol)

COC(=O)CCO + OO (hydrogen peroxide) → O (water) + O=C(CCO)OCO: ΔH -67.3 kcal/mol
  broken: H-C in COC(=O)CCO 99.7, O-O in OO (hydrogen peroxide) 50.1
  formed: H-O in O (water) 118.6, C-O in O=C(CCO)OCO 98.5